# Calculated bonds broken and formed (isolated molecules, 298.15 K, bond dissociation enthalpies in kJ/mol, ±2 kJ/mol)

CB(C)Cc1ccc(F)cc1 + methane (C) -> CCB(C)C + fluorobenzene (Fc1ccccc1); broken C-C in CB(C)Cc1ccc(F)cc1 407.8, C-H in methane (C) 438.0; formed C-C in CCB(C)C 342.1, C-H in fluorobenzene (Fc1ccccc1) 475.6; ΔH 845.8 - 817.7 = 28.1 kJ/mol

C=Cc1ccc(C=O)nn1 + chloromethane (CCl) -> methane (C) + C=Cc1cc(Cl)c(C=O)nn1; broken H-C in C=Cc1ccc(C=O)nn1 474.8, C-Cl in chloromethane (CCl) 349.7; formed H-C in methane (C) 438.0, C-Cl in C=Cc1cc(Cl)c(C=O)nn1 388.2; ΔH 824.5 - 826.2 = -1.7 kJ/mol